Conformers, calculated (isolated molecules, atoms numbered as in the SMILES, hydrogens last, machine-learned potential, ±0.4 kJ/mol)

**CC#C/C=C/C=C\C=C/COC**

conformer: shape | energy above the lowest (kJ/mol)
- 1: C4-C5-C6-C7 180°; C6-C7-C8-C9 -179°; C8-C9-C10-O11 -121°; C9-C10-O11-C12 72° | 0.00
- 2: C4-C5-C6-C7 -179°; C6-C7-C8-C9 -180°; C8-C9-C10-O11 -135°; C9-C10-O11-C12 -177° | 1.36
- 3: C4-C5-C6-C7 180°; C6-C7-C8-C9 -179°; C8-C9-C10-O11 37°; C9-C10-O11-C12 67° | 3.57
- 4: C4-C5-C6-C7 -174°; C6-C7-C8-C9 51°; C8-C9-C10-O11 -116°; C9-C10-O11-C12 174° | 5.68
- 5: C4-C5-C6-C7 -180°; C6-C7-C8-C9 -180°; C8-C9-C10-O11 -132°; C9-C10-O11-C12 -80° | 7.17

**O=C(O)c1ccc2c(CC[C@H]3CCCSC3)cncc2c1**

- 1: O1-C2-O3-H22 0°; O1-C2-C4-C5 1°; C7-C8-C9-C10 -76°; C8-C9-C10-C11 -63°; C9-C10-C11-C12 172°; C10 on C11 equatorial | 0.00
- 2: O1-C2-O3-H22 0°; O1-C2-C4-C5 -179°; C7-C8-C9-C10 -78°; C8-C9-C10-C11 -180°; C9-C10-C11-C12 170°; C10 on C11 equatorial | 1.31
- 3: O1-C2-O3-H22 0°; O1-C2-C4-C5 180°; C7-C8-C9-C10 74°; C8-C9-C10-C11 59°; C9-C10-C11-C12 61°; C10 on C11 axial | 4.76
- 4: O1-C2-O3-H22 0°; O1-C2-C4-C5 0°; C7-C8-C9-C10 -68°; C8-C9-C10-C11 -62°; C9-C10-C11-C12 -50°; C10 on C11 equatorial | 6.96

**COC[P@](C)n1cnc2c([C@@H](C)CSC)cccc21**

- 1: C1-O2-C3-P4 177°; O2-C3-P4-C5 43°; C3-P4-N6-C7 54°; C9-C10-C11-C12 -67°; C10-C11-C13-S14 52° | 0.00
- 2: C1-O2-C3-P4 177°; O2-C3-P4-C5 43°; C3-P4-N6-C7 53°; C9-C10-C11-C12 -64°; C10-C11-C13-S14 168° | 0.64
- 3: C1-O2-C3-P4 -180°; O2-C3-P4-C5 43°; C3-P4-N6-C7 53°; C9-C10-C11-C12 -65°; C10-C11-C13-S14 57° | 2.06
- 4: C1-O2-C3-P4 -176°; O2-C3-P4-C5 -68°; C3-P4-N6-C7 -126°; C9-C10-C11-C12 -62°; C10-C11-C13-S14 63° | 4.90
- 5: C1-O2-C3-P4 176°; O2-C3-P4-C5 34°; C3-P4-N6-C7 -127°; C9-C10-C11-C12 -63°; C10-C11-C13-S14 174° | 6.31

**C=C/C=C(/C(N)=O)C(=O)F**

- 1: C1-C2-C3-C4 -180°; C3-C4-C5-N6 180°; C4-C5-N6-H15 1°; C3-C4-C8-O9 180°; hydrogen bond N6-H···O9 1.94 Å | 0.00
- 2: C1-C2-C3-C4 180°; C3-C4-C5-N6 -180°; C4-C5-N6-H15 180°; C3-C4-C8-O9 0° | 10.61
- 3: C1-C2-C3-C4 179°; C3-C4-C5-N6 -42°; C4-C5-N6-H15 -25°; C3-C4-C8-O9 -27° | 21.18
- 4: C1-C2-C3-C4 -43°; C3-C4-C5-N6 -168°; C4-C5-N6-H15 177°; C3-C4-C8-O9 146°; hydrogen bond N6-H···O9 2.02 Å | 21.60
- 5: C1-C2-C3-C4 180°; C3-C4-C5-N6 -43°; C4-C5-N6-H15 -26°; C3-C4-C8-O9 148° | 27.08

**C=C/C=C(\C(N)=O)C(=O)F**

- 1: C1-C2-C3-C4 -180°; C3-C4-C5-N6 167°; C4-C5-N6-H15 8°; C3-C4-C8-O9 -174°; hydrogen bond N6-H···O9 1.94 Å | 0.00
- 2: C1-C2-C3-C4 -180°; C3-C4-C5-N6 147°; C4-C5-N6-H15 19°; C3-C4-C8-O9 0° | 14.26
- 3: C1-C2-C3-C4 -39°; C3-C4-C5-N6 143°; C4-C5-N6-H15 22°; C3-C4-C8-O9 -165°; hydrogen bond N6-H···O9 2.05 Å | 29.93

**CC(C)CC(=O)CP(C)C**

- 1: C1-C2-C4-C5 170°; C2-C4-C5-O6 -18°; C4-C5-C7-P8 -86°; C5-C7-P8-C9 -76° | 0.00
- 2: C1-C2-C4-C5 72°; C2-C4-C5-O6 2°; C4-C5-C7-P8 -84°; C5-C7-P8-C9 -73° | 1.74
- 3: C1-C2-C4-C5 62°; C2-C4-C5-O6 -101°; C4-C5-C7-P8 102°; C5-C7-P8-C9 60° | 4.14
- 4: C1-C2-C4-C5 -179°; C2-C4-C5-O6 119°; C4-C5-C7-P8 -72°; C5-C7-P8-C9 -69° | 4.53
- 5: C1-C2-C4-C5 175°; C2-C4-C5-O6 -68°; C4-C5-C7-P8 79°; C5-C7-P8-C9 177° | 4.53